## Bond strengths (calculated, gas phase, 298.15 K, ±1.9 kJ/mol)

### O=CC=CC=CCc1ccccc1

bond	radicals formed	bond dissociation enthalpy (kJ/mol)
C-H	O=CC=CC=C[CH]c1ccccc1 + hydrogen atom ([H])	320.6
C-C	[CH2]C=CC=CC=O + phenyl radical ([c]1ccccc1)	342.7
C-H	O=[C]C=CC=CCc1ccccc1 + hydrogen atom ([H])	379.6
C-C	[CH]=CC=CC=O + benzyl radical ([CH2]c1ccccc1)	379.9
C-C	formyl radical ([CH]=O) + [CH]=CC=CCc1ccccc1	417.1
C-H	O=CC=C[C]=CCc1ccccc1 + hydrogen atom ([H])	418.7
C-H	O=CC=[C]C=CCc1ccccc1 + hydrogen atom ([H])	430.8
C-H	O=CC=CC=[C]Cc1ccccc1 + hydrogen atom ([H])	455.4
C-H	O=CC=CC=CCc1c[c]ccc1 + hydrogen atom ([H])	471.4
C-H	O=CC=CC=CCc1[c]cccc1 + hydrogen atom ([H])	471.7
C-H	O=CC=CC=CCc1cc[c]cc1 + hydrogen atom ([H])	472.7
C-H	O=C[C]=CC=CCc1ccccc1 + hydrogen atom ([H])	474.9
C-C	[CH]=CC=O + [CH]=CCc1ccccc1	500.9

### O=CC=CC=CS

bond	radicals formed	bond dissociation enthalpy (kJ/mol)
S-H	O=CC=CC=C[S] + hydrogen atom ([H])	327.8
C-S	[CH]=CC=CC=O + sulfanyl radical ([SH])	370.0
C-H	O=[C]C=CC=CS + hydrogen atom ([H])	377.7
C-C	formyl radical ([CH]=O) + [CH]=CC=CS	416.1
C-H	O=CC=[C]C=CS + hydrogen atom ([H])	421.2
C-H	O=CC=C[C]=CS + hydrogen atom ([H])	423.0
C-H	O=CC=CC=[C]S + hydrogen atom ([H])	442.6
C-H	O=C[C]=CC=CS + hydrogen atom ([H])	474.8
C-C	[CH]=CC=O + [CH]=CS	498.9

### O=CC=CC=Cc1ccc(C(F)(F)F)cc1

bond	radicals formed	bond dissociation enthalpy (kJ/mol)
C-H	O=[C]C=CC=Cc1ccc(C(F)(F)F)cc1 + hydrogen atom ([H])	378.3
C-H	O=CC=[C]C=Cc1ccc(C(F)(F)F)cc1 + hydrogen atom ([H])	412.1
C-C	formyl radical ([CH]=O) + [CH]=CC=Cc1ccc(C(F)(F)F)cc1	413.4
C-H	O=CC=C[C]=Cc1ccc(C(F)(F)F)cc1 + hydrogen atom ([H])	417.1
C-H	O=CC=CC=[C]c1ccc(C(F)(F)F)cc1 + hydrogen atom ([H])	441.8
C-C	O=CC=CC=Cc1cc[c]cc1 + F[C](F)F	461.7
C-H	O=CC=CC=Cc1[c]cc(C(F)(F)F)cc1 + hydrogen atom ([H])	471.5
C-H	O=C[C]=CC=Cc1ccc(C(F)(F)F)cc1 + hydrogen atom ([H])	474.7
C-H	O=CC=CC=Cc1c[c]c(C(F)(F)F)cc1 + hydrogen atom ([H])	477.6
C-F	O=CC=CC=Cc1ccc([C](F)F)cc1 + fluorine atom ([F])	485.1
C-C	[CH]=CC=CC=O + FC(F)(F)c1cc[c]cc1	496.2
C-C	[CH]=CC=O + [CH]=Cc1ccc(C(F)(F)F)cc1	498.3

### C#CC=CC=CN

bond	radicals formed	bond dissociation enthalpy (kJ/mol)
N-H	C#CC=CC=C[NH] + hydrogen atom ([H])	336.4
C-H	C#CC=C[C]=CN + hydrogen atom ([H])	429.3
C-H	C#CC=[C]C=CN + hydrogen atom ([H])	429.4
C-H	C#C[C]=CC=CN + hydrogen atom ([H])	430.7
C-N	[CH]=CC=CC#C + amino radical ([NH2])	437.3
C-H	C#CC=CC=[C]N + hydrogen atom ([H])	451.1
C-H	[C]#CC=CC=CN + hydrogen atom ([H])	510.1
C-C	[CH]=CC#C + [CH]=CN	511.9
C-C	[C]#C + [CH]=CC=CN	589.6

### C=C(C)C=CC=CN

bond	radicals formed	bond dissociation enthalpy (kJ/mol)
N-H	C=C(C)C=CC=C[NH] + hydrogen atom ([H])	328.3
C-C	C=[C]C=CC=CN + methyl radical ([CH3])	360.3
C-H	[CH2]C(=C)C=CC=CN + hydrogen atom ([H])	379.9
C-H	C=C(C)C=[C]C=CN + hydrogen atom ([H])	416.6
C-H	C=C(C)C=C[C]=CN + hydrogen atom ([H])	423.1
C-N	[CH]=CC=CC(=C)C + amino radical ([NH2])	432.3
C-H	C=C(C)[C]=CC=CN + hydrogen atom ([H])	441.5
C-H	C=C(C)C=CC=[C]N + hydrogen atom ([H])	449.2
C-H	[CH]=C(C)C=CC=CN + hydrogen atom ([H])	471.4
C-C	C=[C]C + [CH]=CC=CN	481.6
C-C	[CH]=CC(=C)C + [CH]=CN	498.3

### CC(C)C=CC=CN

bond	radicals formed	bond dissociation enthalpy (kJ/mol)
C-C	methyl radical ([CH3]) + C[CH]C=CC=CN	281.6
C-H	C[C](C)C=CC=CN + hydrogen atom ([H])	320.4
N-H	CC(C)C=CC=C[NH] + hydrogen atom ([H])	337.7
C-H	CC(C)C=[C]C=CN + hydrogen atom ([H])	411.9
C-C	isopropyl radical (C[CH]C) + [CH]=CC=CN	417.1
C-H	[CH2]C(C)C=CC=CN + hydrogen atom ([H])	426.0
C-N	[CH]=CC=CC(C)C + amino radical ([NH2])	429.9
C-H	CC(C)C=C[C]=CN + hydrogen atom ([H])	440.2
C-H	CC(C)C=CC=[C]N + hydrogen atom ([H])	448.5
C-H	CC(C)[C]=CC=CN + hydrogen atom ([H])	457.0
C-C	[CH]=CC(C)C + [CH]=CN	492.6